**Computed geometry (isolated molecules, Å, at the energy minimum)**

19
C5H11NOS
O -1.631 0.274 1.641
H 0.847 -1.408 0.727
C 0.670 0.617 0.169
H 0.252 1.472 0.699
S 0.735 -0.830 -2.193
C -0.849 -0.660 1.576
H -0.391 -2.748 1.992
C 0.340 1.906 -1.963
C -1.129 -1.986 2.236
C 0.100 0.590 -1.246
H -1.143 -1.837 3.314
H -0.088 1.889 -2.963
H -0.971 0.394 -1.172
N 0.350 -0.561 0.937
H -0.111 2.725 -1.403
H -2.117 -2.323 1.933
H 1.754 0.730 0.127
H 1.974 -0.347 -2.355
H 1.409 2.103 -2.054

Structure: CC(=O)NC[C@@H](C)S

16
C5H8N2O
N 0.143 -0.497 0.081
H -2.040 0.977 0.814
H 0.971 -0.671 0.623
H 1.835 0.325 -2.420
N 3.479 0.028 0.270
C 0.229 0.266 -1.025
H -0.967 -1.870 1.143
H -2.820 -0.302 1.750
O -0.723 0.584 -1.713
C 1.628 0.735 -1.433
C -1.861 0.082 1.406
C -1.145 -0.963 0.568
H 1.592 1.819 -1.532
H -1.745 -1.224 -0.301
H -1.268 0.352 2.279
C 2.692 0.359 -0.509

Structure: CCNC(=O)CC#N